Bond dissociation enthalpies, calculated (isolated molecules, 298.15 K, ±2 kJ/mol)

O=C(CCO)OCc1ccccc1

bond,radicals formed,bond dissociation enthalpy (kJ/mol)
C-H,O=C(CCO)OCc1[c]cccc1 + hydrogen atom ([H]),472
C-H,O=C(CCO)OCc1cc[c]cc1 + hydrogen atom ([H]),472
C-H,O=C(CCO)OCc1c[c]ccc1 + hydrogen atom ([H]),472
O-H,[O]CCC(=O)OCc1ccccc1 + hydrogen atom ([H]),451
C-C,[CH2]OC(=O)CCO + phenyl radical ([c]1ccccc1),427
C-O,O=[C]CCO + [O]Cc1ccccc1,424
C-O,[CH2]CC(=O)OCc1ccccc1 + hydroxyl radical ([OH]),404
C-H,O=C([CH]CO)OCc1ccccc1 + hydrogen atom ([H]),403
C-C,O=[C]OCc1ccccc1 + [CH2]CO,401
C-H,O=C(C[CH]O)OCc1ccccc1 + hydrogen atom ([H]),397
C-H,O=C(CCO)O[CH]c1ccccc1 + hydrogen atom ([H]),363
C-C,[CH2]C(=O)OCc1ccccc1 + [CH2]O,358
C-O,[O]C(=O)CCO + benzyl radical ([CH2]c1ccccc1),328

O=C(CCc1ccccc1)OCCO

bond,radicals formed,bond dissociation enthalpy (kJ/mol)
C-H,O=C(CCc1cc[c]cc1)OCCO + hydrogen atom ([H]),474
C-H,O=C(CCc1[c]cccc1)OCCO + hydrogen atom ([H]),474
C-H,O=C(CCc1c[c]ccc1)OCCO + hydrogen atom ([H]),472
O-H,[O]CCOC(=O)CCc1ccccc1 + hydrogen atom ([H]),451
C-C,[CH2]CC(=O)OCCO + phenyl radical ([c]1ccccc1),444
C-O,O=[C]CCc1ccccc1 + [O]CCO,426
C-H,O=C(CCc1ccccc1)O[CH]CO + hydrogen atom ([H]),415
C-O,[CH2]COC(=O)CCc1ccccc1 + hydroxyl radical ([OH]),407
C-C,O=[C]OCCO + [CH2]Cc1ccccc1,403
C-H,O=C([CH]Cc1ccccc1)OCCO + hydrogen atom ([H]),401
C-H,O=C(CCc1ccccc1)OC[CH]O + hydrogen atom ([H]),388
C-O,[O]C(=O)CCc1ccccc1 + [CH2]CO,387
C-H,O=C(C[CH]c1ccccc1)OCCO + hydrogen atom ([H]),377
C-C,[CH2]OC(=O)CCc1ccccc1 + [CH2]O,373
C-C,[CH2]C(=O)OCCO + benzyl radical ([CH2]c1ccccc1),319

O=C(CCc1ccccc1)OCO

bond,radicals formed,bond dissociation enthalpy (kJ/mol)
C-H,O=C(CCc1cc[c]cc1)OCO + hydrogen atom ([H]),472
C-H,O=C(CCc1c[c]ccc1)OCO + hydrogen atom ([H]),471
C-H,O=C(CCc1[c]cccc1)OCO + hydrogen atom ([H]),470
O-H,[O]COC(=O)CCc1ccccc1 + hydrogen atom ([H]),449
C-C,[CH2]CC(=O)OCO + phenyl radical ([c]1ccccc1),431
C-O,[CH2]OC(=O)CCc1ccccc1 + hydroxyl radical ([OH]),422
C-O,O=[C]CCc1ccccc1 + [O]CO,415
C-H,O=C(CCc1ccccc1)O[CH]O + hydrogen atom ([H]),411
C-C,O=[C]OCO + [CH2]Cc1ccccc1,399
C-H,O=C([CH]Cc1ccccc1)OCO + hydrogen atom ([H]),394
C-O,[O]C(=O)CCc1ccccc1 + [CH2]O,390
C-H,O=C(C[CH]c1ccccc1)OCO + hydrogen atom ([H]),385
C-C,[CH2]C(=O)OCO + benzyl radical ([CH2]c1ccccc1),311

O=C(CCc1ccccc1)OCS

bond,radicals formed,bond dissociation enthalpy (kJ/mol)
C-H,O=C(CCc1cc[c]cc1)OCS + hydrogen atom ([H]),472
C-H,O=C(CCc1c[c]ccc1)OCS + hydrogen atom ([H]),470
C-H,O=C(CCc1[c]cccc1)OCS + hydrogen atom ([H]),469
C-C,[CH2]CC(=O)OCS + phenyl radical ([c]1ccccc1),431
C-O,O=[C]CCc1ccccc1 + [O]CS,417
C-H,O=C(CCc1ccccc1)O[CH]S + hydrogen atom ([H]),405
C-C,O=[C]OCS + [CH2]Cc1ccccc1,399
C-H,O=C([CH]Cc1ccccc1)OCS + hydrogen atom ([H]),394
C-H,O=C(C[CH]c1ccccc1)OCS + hydrogen atom ([H]),381
S-H,O=C(CCc1ccccc1)OC[S] + hydrogen atom ([H]),367
C-O,[O]C(=O)CCc1ccccc1 + [CH2]S,349
C-S,[CH2]OC(=O)CCc1ccccc1 + sulfanyl radical ([SH]),313
C-C,[CH2]C(=O)OCS + benzyl radical ([CH2]c1ccccc1),311

O=C(CCc1ccccc1)OCc1ccccc1

bond,radicals formed,bond dissociation enthalpy (kJ/mol)
C-H,O=C(CCc1ccccc1)OCc1[c]cccc1 + hydrogen atom ([H]),476
C-H,O=C(CCc1cc[c]cc1)OCc1ccccc1 + hydrogen atom ([H]),472
C-H,O=C(CCc1ccccc1)OCc1c[c]ccc1 + hydrogen atom ([H]),471
C-H,O=C(CCc1ccccc1)OCc1cc[c]cc1 + hydrogen atom ([H]),471
C-H,O=C(CCc1c[c]ccc1)OCc1ccccc1 + hydrogen atom ([H]),470
C-H,O=C(CCc1[c]cccc1)OCc1ccccc1 + hydrogen atom ([H]),470
C-C,[CH2]CC(=O)OCc1ccccc1 + phenyl radical ([c]1ccccc1),438
C-C,[CH2]OC(=O)CCc1ccccc1 + phenyl radical ([c]1ccccc1),433
C-O,O=[C]CCc1ccccc1 + [O]Cc1ccccc1,426
C-H,O=C([CH]Cc1ccccc1)OCc1ccccc1 + hydrogen atom ([H]),403
C-C,O=[C]OCc1ccccc1 + [CH2]Cc1ccccc1,401
C-H,O=C(C[CH]c1ccccc1)OCc1ccccc1 + hydrogen atom ([H]),379
C-H,O=C(CCc1ccccc1)O[CH]c1ccccc1 + hydrogen atom ([H]),366
C-O,[O]C(=O)CCc1ccccc1 + benzyl radical ([CH2]c1ccccc1),328
C-C,[CH2]C(=O)OCc1ccccc1 + benzyl radical ([CH2]c1ccccc1),319

O=C(CCl)OCCO

bond,radicals formed,bond dissociation enthalpy (kJ/mol)
O-H,[O]CCOC(=O)CCl + hydrogen atom ([H]),446
C-H,O=C(CCl)O[CH]CO + hydrogen atom ([H]),417
C-O,O=[C]CCl + [O]CCO,410
C-O,[CH2]COC(=O)CCl + hydroxyl radical ([OH]),399
C-H,O=C([CH]Cl)OCCO + hydrogen atom ([H]),385
C-H,O=C(CCl)OC[CH]O + hydrogen atom ([H]),384
C-O,[O]C(=O)CCl + [CH2]CO,381
C-C,O=[C]OCCO + [CH2]Cl,367
C-C,[CH2]OC(=O)CCl + [CH2]O,366
C-Cl,[CH2]C(=O)OCCO + chlorine atom ([Cl]),318